Relaxed molecules: calculated positions (Å); atoms in no particular order

atom x y z
H1 1.555 3.127 1.478
H2 -4.505 -1.286 -0.954
S3 3.682 2.595 0.491
C4 -1.748 -1.333 -2.652
H5 -2.947 -0.773 0.893
H6 -0.568 0.350 1.276
O7 1.787 1.166 1.819
H8 1.428 2.121 0.018
O9 1.057 -0.353 0.210
C10 -3.441 -1.218 -1.144
C11 -1.203 -0.844 -0.376
H12 4.080 2.967 1.712
C13 2.004 -0.074 1.200
H14 2.972 -0.095 0.703
H15 0.257 -0.995 -1.944
C16 1.960 2.266 0.958
C17 -2.567 -0.931 -0.107
N18 -3.056 -1.417 -2.408
H19 -0.230 -1.375 1.450
C20 -0.241 -0.542 0.736
H21 1.958 -0.807 2.006
C22 -0.789 -1.052 -1.684
H23 -1.446 -1.495 -3.679

SMILES: SCOCOCc1ccncc1

atom x y z
H1 -1.066 1.109 4.635
H2 0.306 1.660 -3.706
H3 -0.119 -0.315 5.067
H4 -1.409 -2.037 0.591
C5 -0.232 0.478 4.331
C6 -0.541 -0.511 -0.557
C7 -0.467 -0.078 3.005
C8 0.162 0.766 -0.618
H9 2.232 -2.088 -3.869
H10 0.425 1.206 0.340
H11 -0.907 0.599 -3.008
H12 0.673 1.084 4.338
C13 1.637 -1.246 -3.618
N14 0.511 1.425 -1.658
C15 0.965 -0.285 -3.338
C16 -0.899 -1.082 0.611
C17 0.151 0.875 -2.970
C18 -0.656 -0.523 1.896
H19 -0.767 -1.035 -1.474

SMILES: C#CC/N=C\C=C/C#CC

atom x y z
H1 -0.535 2.745 3.545
H2 2.035 0.626 -2.104
H3 2.558 -0.982 -2.645
C4 -2.348 1.297 0.772
H5 2.350 1.221 0.404
H6 -1.991 3.289 2.674
C7 2.657 0.198 0.622
H8 -3.557 0.112 -0.430
H9 -1.010 -3.865 -1.397
H10 -1.985 1.706 3.527
C11 -1.781 -1.956 -0.806
C12 0.738 -0.957 -1.492
H13 1.793 -0.298 1.067
C14 3.054 -0.532 -0.633
C15 -0.253 -0.104 -1.015
H16 -2.758 -2.340 -0.544
O17 -0.095 2.724 0.701
H18 3.483 0.185 1.326
H19 1.224 -2.987 -1.985
S20 -0.753 1.643 1.484
C21 -1.507 -0.595 -0.643
H22 -0.053 0.958 -0.951
H23 -3.170 1.933 1.082
C24 -1.395 2.425 2.965
C25 2.108 -0.426 -1.824
O26 4.069 -1.188 -0.705
C27 -0.798 -2.812 -1.283
C28 0.459 -2.318 -1.615
C29 -2.539 0.295 -0.097

SMILES: CC(=O)Cc1cccc(/C=C\[S@](C)=O)c1

atom x y z
H1 2.754 -0.927 -3.225
H2 -0.201 2.325 1.626
C3 -0.293 1.372 1.127
C4 2.081 -0.705 -2.435
N5 0.456 -0.156 -0.539
H6 1.329 1.705 -0.233
H7 -2.127 -1.534 1.104
O8 -2.112 0.716 2.487
C9 -1.380 -0.804 0.833
H10 -0.513 -1.985 -0.732
C11 -0.514 -1.067 -0.165
C12 0.545 1.056 0.123
C13 1.316 -0.448 -1.543
C14 -1.339 0.453 1.573

SMILES: C#Cn1ccc(=O)cc1

atom x y z
C1 0.493 2.171 -0.147
H2 -2.158 -3.340 1.244
F3 0.124 3.061 0.818
O4 -1.058 -1.413 1.662
C5 0.393 0.716 0.201
H6 2.276 1.597 0.979
H7 0.285 0.053 -1.858
C8 -0.712 -1.356 -0.718
C9 -1.201 -1.892 0.563
C10 1.746 1.419 0.057
H11 2.355 1.191 -0.805
H12 -0.944 -1.946 -1.591
H13 0.082 0.499 1.209
C14 -0.018 -0.216 -0.851
O15 -1.869 -3.051 0.369
H16 0.207 2.507 -1.133

SMILES: O=C(O)/C=C\[C@H]1C[C@@H]1F

atom x y z
O1 3.310 -3.727 2.256
C2 0.345 -0.917 2.463
C3 -0.760 1.110 1.576
N4 -1.942 1.936 -1.750
C5 2.286 -1.835 1.433
H6 -3.568 0.457 -3.235
O7 4.167 -2.786 0.503
C8 0.303 0.097 1.499
H9 1.322 0.949 -0.191
C10 1.327 -1.895 2.433
C11 -1.811 1.457 -3.123
C12 1.304 0.138 0.522
H13 -0.410 -0.943 3.237
H14 -1.313 2.242 -3.691
H15 -2.176 2.418 0.754
N16 -3.081 1.180 -3.747
C17 -1.438 1.654 0.551
C18 2.298 -0.830 0.479
C19 -1.326 1.272 -0.852
H20 3.078 -0.809 -0.264
H21 1.365 -2.687 3.163
N22 3.335 -2.861 1.395
H23 -3.665 2.006 -3.717
H24 -1.193 0.553 -3.171
H25 -1.023 1.429 2.578
H26 -0.732 0.389 -1.103

SMILES: NC/N=C/C=C\c1ccc([N+](=O)[O-])cc1